Calculated conformers (gas phase, atoms numbered as in the SMILES, hydrogens last, from a machine-learned potential, ±0.1 kcal/mol)

ON[C@H](O)c1ncc(F)o1

conformer,shape,energy above the lowest (kcal/mol)
1,H11-O1-N2-C3 -122°; O1-N2-C3-O4 -51°; N2-C3-O4-H14 54°; N2-C3-C5-N6 39°,0.00
2,H11-O1-N2-C3 119°; O1-N2-C3-O4 51°; N2-C3-O4-H14 -56°; N2-C3-C5-N6 -102°,0.36
3,H11-O1-N2-C3 105°; O1-N2-C3-O4 -77°; N2-C3-O4-H14 -83°; N2-C3-C5-N6 107°,0.77
4,H11-O1-N2-C3 -122°; O1-N2-C3-O4 -154°; N2-C3-O4-H14 -101°; N2-C3-C5-N6 111°; hydrogen bond O4-H···N6 2.15 Å,1.11
5,H11-O1-N2-C3 -66°; O1-N2-C3-O4 -177°; N2-C3-O4-H14 56°; N2-C3-C5-N6 -5°; hydrogen bond O1-H···N6 2.14 Å,1.47

N#Cc1ccc([C@@H]2C=C[C@H](N)C=C2)cc1

conformer,shape,energy above the lowest (kcal/mol)
1,C5-C6-C7-C8 -114°; C9-C10-N11-H22 61°,0.00
2,C5-C6-C7-C8 -118°; C9-C10-N11-H22 60°,1.03

COCC(=S)OCC(C)=O

conformer,shape,energy above the lowest (kcal/mol)
1,C1-O2-C3-C4 -81°; O2-C3-C4-S5 -5°; C3-C4-O6-C7 -178°; C4-O6-C7-C8 73°; O6-C7-C8-C9 -165°,0.00
2,C1-O2-C3-C4 70°; O2-C3-C4-S5 -151°; C3-C4-O6-C7 -180°; C4-O6-C7-C8 -80°; O6-C7-C8-C9 -13°,0.58
3,C1-O2-C3-C4 70°; O2-C3-C4-S5 -151°; C3-C4-O6-C7 179°; C4-O6-C7-C8 173°; O6-C7-C8-C9 -17°,0.77
4,C1-O2-C3-C4 70°; O2-C3-C4-S5 -150°; C3-C4-O6-C7 178°; C4-O6-C7-C8 -177°; O6-C7-C8-C9 15°,0.83
5,C1-O2-C3-C4 -175°; O2-C3-C4-S5 10°; C3-C4-O6-C7 -173°; C4-O6-C7-C8 72°; O6-C7-C8-C9 -166°,1.36

C[Si](C)(C)NCC(=O)O

conformer,shape,energy above the lowest (kcal/mol)
1,C1-Si2-N5-C6 171°; Si2-N5-C6-C7 -88°; N5-C6-C7-O8 -10°; C6-C7-O9-H22 178°,0.00
2,C1-Si2-N5-C6 176°; Si2-N5-C6-C7 -89°; N5-C6-C7-O8 -8°; C6-C7-O9-H22 178°,0.03
3,C1-Si2-N5-C6 60°; Si2-N5-C6-C7 -114°; N5-C6-C7-O8 -179°; C6-C7-O9-H22 0°,0.24
4,C1-Si2-N5-C6 -55°; Si2-N5-C6-C7 -171°; N5-C6-C7-O8 7°; C6-C7-O9-H22 -179°,0.29

O=C(Oc1ccccc1)c1ccon1

conformer,shape,energy above the lowest (kcal/mol)
1,O1-C2-O3-C4 1°; C2-O3-C4-C5 -125°; O1-C2-C10-C11 1°,0.00
2,O1-C2-O3-C4 0°; C2-O3-C4-C5 -91°; O1-C2-C10-C11 0°,0.11
3,O1-C2-O3-C4 1°; C2-O3-C4-C5 -112°; O1-C2-C10-C11 -179°,1.09
4,O1-C2-O3-C4 153°; C2-O3-C4-C5 -55°; O1-C2-C10-C11 -24°,4.96

FC(F)(F)O[SiH2]OCc1cccs1

conformer,shape,energy above the lowest (kcal/mol)
1,F1-C2-O5-Si6 -81°; C2-O5-Si6-O7 157°; O5-Si6-O7-C8 -56°; Si6-O7-C8-C9 -46°; O7-C8-C9-C10 100°,0.00
2,F1-C2-O5-Si6 -90°; C2-O5-Si6-O7 -73°; O5-Si6-O7-C8 -58°; Si6-O7-C8-C9 90°; O7-C8-C9-C10 -106°,0.42
3,F1-C2-O5-Si6 -11°; C2-O5-Si6-O7 68°; O5-Si6-O7-C8 74°; Si6-O7-C8-C9 -66°; O7-C8-C9-C10 -75°,0.80
4,F1-C2-O5-Si6 -163°; C2-O5-Si6-O7 176°; O5-Si6-O7-C8 -57°; Si6-O7-C8-C9 -45°; O7-C8-C9-C10 -81°,1.36
5,F1-C2-O5-Si6 -82°; C2-O5-Si6-O7 54°; O5-Si6-O7-C8 64°; Si6-O7-C8-C9 176°; O7-C8-C9-C10 9°,1.87